Computed conformers (isolated molecules, atoms numbered as in the SMILES, hydrogens last, from a machine-learned potential, ±0.4 kJ/mol):

C=C[C@H](C[C@H](C=C)Oc1ccccc1)[N+](=O)[O-]

| conformer | shape | ΔE (kJ/mol) |
| --- | --- | --- |
| 1 | C1-C2-C3-C4 -124°; C2-C3-C4-C5 166°; C3-C4-C5-C6 179°; C4-C5-C6-C7 107°; C4-C5-O8-C9 -155° | 0.00 |
| 2 | C1-C2-C3-C4 -123°; C2-C3-C4-C5 -173°; C3-C4-C5-C6 -63°; C4-C5-C6-C7 -115°; C4-C5-O8-C9 -79° | 0.86 |
| 3 | C1-C2-C3-C4 -123°; C2-C3-C4-C5 172°; C3-C4-C5-C6 -172°; C4-C5-C6-C7 124°; C4-C5-O8-C9 -161° | 6.43 |
| 4 | C1-C2-C3-C4 116°; C2-C3-C4-C5 -40°; C3-C4-C5-C6 -162°; C4-C5-C6-C7 108°; C4-C5-O8-C9 -155° | 6.74 |
| 5 | C1-C2-C3-C4 12°; C2-C3-C4-C5 71°; C3-C4-C5-C6 178°; C4-C5-C6-C7 125°; C4-C5-O8-C9 -162° | 8.18 |

C=C[C@@H](C[C@H](C=C)[N+](=O)[O-])c1ccc(OC)cc1

| conformer | shape | ΔE (kJ/mol) |
| --- | --- | --- |
| 1 | C1-C2-C3-C4 113°; C2-C3-C4-C5 -178°; C3-C4-C5-C6 180°; C4-C5-C6-C7 120°; C4-C5-N8-O9 -120° | 0.00 |
| 2 | C1-C2-C3-C4 113°; C2-C3-C4-C5 -178°; C3-C4-C5-C6 180°; C4-C5-C6-C7 119°; C4-C5-N8-O9 59° | 1.38 |
| 3 | C1-C2-C3-C4 112°; C2-C3-C4-C5 -180°; C3-C4-C5-C6 -179°; C4-C5-C6-C7 1°; C4-C5-N8-O9 -146° | 5.17 |
| 4 | C1-C2-C3-C4 -10°; C2-C3-C4-C5 -70°; C3-C4-C5-C6 -72°; C4-C5-C6-C7 118°; C4-C5-N8-O9 83° | 5.87 |
| 5 | C1-C2-C3-C4 110°; C2-C3-C4-C5 -179°; C3-C4-C5-C6 -179°; C4-C5-C6-C7 1°; C4-C5-N8-O9 -143° | 6.60 |

C=C[C@@H](C[C@H](C=C)[N+](=O)[O-])c1ccccc1

| conformer | shape | ΔE (kJ/mol) |
| --- | --- | --- |
| 1 | C1-C2-C3-C4 -3°; C2-C3-C4-C5 -176°; C3-C4-C5-C6 -179°; C4-C5-C6-C7 120°; C4-C5-N8-O9 -122° | 0.00 |
| 2 | C1-C2-C3-C4 114°; C2-C3-C4-C5 -178°; C3-C4-C5-C6 180°; C4-C5-C6-C7 121°; C4-C5-N8-O9 60° | 1.24 |
| 3 | C1-C2-C3-C4 -3°; C2-C3-C4-C5 -178°; C3-C4-C5-C6 -178°; C4-C5-C6-C7 1°; C4-C5-N8-O9 38° | 5.06 |
| 4 | C1-C2-C3-C4 119°; C2-C3-C4-C5 -62°; C3-C4-C5-C6 -66°; C4-C5-C6-C7 123°; C4-C5-N8-O9 -108° | 5.31 |
| 5 | C1-C2-C3-C4 123°; C2-C3-C4-C5 -62°; C3-C4-C5-C6 -65°; C4-C5-C6-C7 122°; C4-C5-N8-O9 71° | 7.54 |